Reaction enthalpies from bond strengths, calculated (isolated molecules, 298.15 K, bond dissociation enthalpies in kJ/mol, machine-learned potential, ±3 kJ/mol)

CC(C)(C)C1CCC(CCO)C1=O + ClCl → Cl + CC(C)(C)C1C(=O)C(CCO)CC1Cl; broken H-C in CC(C)(C)C1CCC(CCO)C1=O 413.6, Cl-Cl in ClCl 242.0; formed H-Cl in Cl 431.1, C-Cl in CC(C)(C)C1C(=O)C(CCO)CC1Cl 349.3; ΔH 655.6 - 780.4 = -124.8 kJ/mol